**Acidities (calculated, gas phase, 298.15 K, from a machine-learned potential, ±2 kJ/mol)**

C=CC1CCC(S(C)(=O)=O)C1:

ion formed,atom,deprotonation enthalpy (kJ/mol)
C=CC1CCC(S([CH2-])(=O)=O)C1,C,1527.6
C=CC1CC[C-](S(C)(=O)=O)C1,C,1549.4

CS(=O)(=O)c1ncno1:

ion formed,atom,deprotonation enthalpy (kJ/mol)
[CH2-]S(=O)(=O)c1ncno1,C,1458.3

NC(=O)C1CC1C=Cc1ccc(Cl)cc1:

ion formed,atom,deprotonation enthalpy (kJ/mol)
[NH-]C(=O)C1CC1C=Cc1ccc(Cl)cc1,N,1493.6
NC(=O)[C-]1CC1C=Cc1ccc(Cl)cc1,C,1566.8

CC(=O)Oc1cnc(CO)nc1:

ion formed,atom,deprotonation enthalpy (kJ/mol)
[CH2-]C(=O)Oc1cnc(CO)nc1,C,1467.4
CC(=O)Oc1cnc(C[O-])nc1,O,1557.6

CC(=O)Nc1nccc(O)n1:

ion formed,atom,deprotonation enthalpy (kJ/mol)
CC(=O)Nc1nccc([O-])n1,O,1378.2
CC(=O)[N-]c1nccc(O)n1,N,1458.5
[CH2-]C(=O)Nc1nccc(O)n1,C,1523.3

COCC(=O)CO[N+](=O)[O-]:

ion formed,atom,deprotonation enthalpy (kJ/mol)
CO[CH-]C(=O)CO[N+](=O)[O-],C,1468.3

CC(=O)Nc1csc(C#N)n1:

ion formed,atom,deprotonation enthalpy (kJ/mol)
CC(=O)[N-]c1csc(C#N)n1,N,1410.4
[CH2-]C(=O)Nc1csc(C#N)n1,C,1496.8